Conformers (computed, gas phase, atoms numbered as in the SMILES, hydrogens last, machine-learned potential, ±0.4 kJ/mol)

CP(C)C(=O)C(=O)B(O)O

conformer: shape | energy above the lowest (kJ/mol)
1: C1-P2-C4-O5 22°; P2-C4-C6-O7 -3°; C4-C6-B8-O9 -177°; C6-B8-O9-H17 -1°; C6-B8-O10-H18 1°; hydrogen bond O10-H···O5 1.99 Å | 0.0
2: C1-P2-C4-O5 34°; P2-C4-C6-O7 -32°; C4-C6-B8-O9 164°; C6-B8-O9-H17 1°; C6-B8-O10-H18 -177° | 13.4
3: C1-P2-C4-O5 -24°; P2-C4-C6-O7 -134°; C4-C6-B8-O9 -7°; C6-B8-O9-H17 -2°; C6-B8-O10-H18 1°; hydrogen bond O10-H···O7 2.27 Å | 25.3
4: C1-P2-C4-O5 -126°; P2-C4-C6-O7 5°; C4-C6-B8-O9 -100°; C6-B8-O9-H17 -179°; C6-B8-O10-H18 180° | 30.7

CP(C)C(=O)C(=O)C(=O)O

1: C1-P2-C4-O5 -140°; P2-C4-C6-O7 73°; C4-C6-C8-O9 12°; C6-C8-O10-H17 -1°; hydrogen bond O10-H···O7 2.10 Å | 0.0
2: C1-P2-C4-O5 132°; P2-C4-C6-O7 -19°; C4-C6-C8-O9 -65°; C6-C8-O10-H17 178° | 0.8
3: C1-P2-C4-O5 -130°; P2-C4-C6-O7 10°; C4-C6-C8-O9 167°; C6-C8-O10-H17 2°; hydrogen bond O10-H···O5 1.76 Å | 1.9
4: C1-P2-C4-O5 -125°; P2-C4-C6-O7 2°; C4-C6-C8-O9 -98°; C6-C8-O10-H17 -180° | 2.7

CP(C)C(=O)C(=O)C1CCC1

1: C1-P2-C4-O5 126°; P2-C4-C6-O7 -8°; C4-C6-C8-C9 -177° | 0.0
2: C1-P2-C4-O5 21°; P2-C4-C6-O7 -2°; C4-C6-C8-C9 -179° | 0.4
3: C1-P2-C4-O5 23°; P2-C4-C6-O7 -4°; C4-C6-C8-C9 -178° | 1.7

CP(C)C(=O)C(=O)C=O

1: C1-P2-C4-O5 -35°; P2-C4-C6-O7 45°; C4-C6-C8-O9 31° | 0.0
2: C1-P2-C4-O5 123°; P2-C4-C6-O7 58°; C4-C6-C8-O9 26° | 4.2
3: C1-P2-C4-O5 -130°; P2-C4-C6-O7 11°; C4-C6-C8-O9 -163° | 6.2
4: C1-P2-C4-O5 -24°; P2-C4-C6-O7 3°; C4-C6-C8-O9 114° | 7.5

CP(C)C(=O)C(=O)CC(=O)O

1: C1-P2-C4-O5 -135°; P2-C4-C6-O7 22°; C4-C6-C8-C9 65°; C6-C8-C9-O10 3°; C8-C9-O11-H20 -180° | 0.0
2: C1-P2-C4-O5 -135°; P2-C4-C6-O7 23°; C4-C6-C8-C9 62°; C6-C8-C9-O10 9°; C8-C9-O11-H20 -179° | 0.0
3: C1-P2-C4-O5 -129°; P2-C4-C6-O7 12°; C4-C6-C8-C9 57°; C6-C8-C9-O10 -157°; C8-C9-O11-H20 179° | 6.7
4: C1-P2-C4-O5 -125°; P2-C4-C6-O7 1°; C4-C6-C8-C9 177°; C6-C8-C9-O10 97°; C8-C9-O11-H20 177° | 8.7

CP(C)C(=O)C(=O)F

1: C1-P2-C4-O5 23°; P2-C4-C6-O7 -4° | 0.0
2: C1-P2-C4-O5 127°; P2-C4-C6-O7 159° | 6.0
3: C1-P2-C4-O5 127°; P2-C4-C6-O7 1° | 22.3